Computed deprotonation enthalpies (isolated molecules, 298.15 K, ±2 kJ/mol)

**C=CCC(N)CC**

ion formed: atom | deprotonation enthalpy (kJ/mol)
C=CCC([NH-])CC: N | 1639.7

**C=CCC(N)CC(C)=O**

C=CCC(N)[CH-]C(C)=O: C | 1514.6
C=CCC(N)CC([CH2-])=O: C | 1515.4
C=CCC([NH-])CC(C)=O: N | 1608.6

**C=CCC(N)CC(C)C**

C=CCC([NH-])CC(C)C: N | 1633.9